## Conformers, calculated (isolated molecules, atoms numbered as in the SMILES, hydrogens last, machine-learned potential, ±0.4 kJ/mol)

### C=C(CO/C=C/C)C(C)=O

conformer  shape                                                                 ΔE (kJ/mol)
1          C1-C2-C3-O4 0°; C2-C3-O4-C5 180°; C3-O4-C5-C6 0°; C1-C2-C8-C9 0°      0.00
2          C1-C2-C3-O4 6°; C2-C3-O4-C5 82°; C3-O4-C5-C6 -5°; C1-C2-C8-C9 1°      3.79
3          C1-C2-C3-O4 3°; C2-C3-O4-C5 80°; C3-O4-C5-C6 -166°; C1-C2-C8-C9 -1°   7.10
4          C1-C2-C3-O4 0°; C2-C3-O4-C5 180°; C3-O4-C5-C6 -170°; C1-C2-C8-C9 -1°  8.13
5          C1-C2-C3-O4 106°; C2-C3-O4-C5 177°; C3-O4-C5-C6 2°; C1-C2-C8-C9 -12°  8.82

### C=C(CO/C=C\C)C(C)=O

conformer  shape                                                                 ΔE (kJ/mol)
1          C1-C2-C3-O4 -3°; C2-C3-O4-C5 -81°; C3-O4-C5-C6 165°; C1-C2-C8-C9 1°   0.00
2          C1-C2-C3-O4 2°; C2-C3-O4-C5 80°; C3-O4-C5-C6 -168°; C1-C2-C8-C9 0°    0.04
3          C1-C2-C3-O4 -1°; C2-C3-O4-C5 178°; C3-O4-C5-C6 168°; C1-C2-C8-C9 -1°  1.23
4          C1-C2-C3-O4 89°; C2-C3-O4-C5 79°; C3-O4-C5-C6 -161°; C1-C2-C8-C9 -9°  7.91

### CC(C)CNC(=O)c1cccc(C=O)c1

conformer  shape                                                                                        ΔE (kJ/mol)
1          C1-C2-C4-N5 62°; C2-C4-N5-C6 79°; C4-N5-C6-O7 3°; N5-C6-C8-C9 160°; C11-C12-C13-O14 180°     0.00
2          C1-C2-C4-N5 -62°; C2-C4-N5-C6 100°; C4-N5-C6-O7 0°; N5-C6-C8-C9 161°; C11-C12-C13-O14 -180°  1.50
3          C1-C2-C4-N5 62°; C2-C4-N5-C6 102°; C4-N5-C6-O7 1°; N5-C6-C8-C9 25°; C11-C12-C13-O14 -1°      3.27
4          C1-C2-C4-N5 63°; C2-C4-N5-C6 99°; C4-N5-C6-O7 2°; N5-C6-C8-C9 -24°; C11-C12-C13-O14 0°       3.36
5          C1-C2-C4-N5 64°; C2-C4-N5-C6 167°; C4-N5-C6-O7 -2°; N5-C6-C8-C9 -161°; C11-C12-C13-O14 180°  4.63

### N#CC(=O)CCC(=O)C=O

conformer  shape                                                                  ΔE (kJ/mol)
1          C2-C3-C5-C6 -174°; C3-C5-C6-C7 68°; C5-C6-C7-O8 9°; C6-C7-C9-O10 -1°   0.00
2          C2-C3-C5-C6 -179°; C3-C5-C6-C7 -179°; C5-C6-C7-O8 0°; C6-C7-C9-O10 0°  5.05
3          C2-C3-C5-C6 -31°; C3-C5-C6-C7 -58°; C5-C6-C7-O8 9°; C6-C7-C9-O10 6°    6.15

### CC/N=C/CC(=O)OC

conformer  shape                                                                      ΔE (kJ/mol)
1          C1-C2-N3-C4 118°; N3-C4-C5-C6 126°; C4-C5-C6-O7 5°; C5-C6-O8-C9 -180°      0.00
2          C1-C2-N3-C4 122°; N3-C4-C5-C6 133°; C4-C5-C6-O7 13°; C5-C6-O8-C9 -179°     0.11
3          C1-C2-N3-C4 -117°; N3-C4-C5-C6 132°; C4-C5-C6-O7 10°; C5-C6-O8-C9 -179°    0.33
4          C1-C2-N3-C4 -121°; N3-C4-C5-C6 -121°; C4-C5-C6-O7 146°; C5-C6-O8-C9 -178°  3.33
5          C1-C2-N3-C4 119°; N3-C4-C5-C6 118°; C4-C5-C6-O7 -167°; C5-C6-O8-C9 179°    3.81

### CC/N=C\CC(=O)OC

conformer  shape                                                                    ΔE (kJ/mol)
1          C1-C2-N3-C4 -171°; N3-C4-C5-C6 -179°; C4-C5-C6-O7 -7°; C5-C6-O8-C9 179°  0.00
2          C1-C2-N3-C4 112°; N3-C4-C5-C6 -79°; C4-C5-C6-O7 103°; C5-C6-O8-C9 176°   0.27
3          C1-C2-N3-C4 89°; N3-C4-C5-C6 -109°; C4-C5-C6-O7 106°; C5-C6-O8-C9 177°   0.60
4          C1-C2-N3-C4 104°; N3-C4-C5-C6 -174°; C4-C5-C6-O7 -12°; C5-C6-O8-C9 179°  0.63
5          C1-C2-N3-C4 -96°; N3-C4-C5-C6 -96°; C4-C5-C6-O7 111°; C5-C6-O8-C9 177°   1.32